# Vibrations (calculated, isolated molecules, harmonic)

## C=C[C@@H](C[C@@H](C=C)OC(F)(F)F)P(C)C, C10H16F3OP

Frequencies (harmonic, cm-1): 18, 30, 41, 59, 68, 74, 88, 124, 154, 183, 192, 205, 224, 233, 263, 297, 302, 330, 352, 367, 427, 464, 486, 509, 610, 627, 640, 683, 692, 712, 729, 798, 824, 830, 877, 898, 916, 940, 950, 954, 966, 968, 1014, 1023, 1036, 1071, 1103, 1140, 1179, 1189, 1203, 1246, 1276, 1284, 1311, 1315, 1321, 1323, 1330, 1339, 1382, 1405, 1459, 1465, 1468, 1469, 1475, 1478, 1485, 1685, 1698, 3024, 3027, 3032, 3046, 3078, 3097, 3113, 3114, 3130, 3130, 3136, 3146, 3147, 3166, 3237, 3242
Zero-point energy: 154.6 kcal/mol
Entropy at 298.15 K (vibrations below 60 cm^-1 counted as 60): 572.9 J/(mol K)
Rotational constants (GHz): 0.736, 0.308, 0.287

## C=C[C@H](C[C@@H](C=C)P(C)C)P(C)C, C11H22P2

Frequencies (harmonic, cm-1): 26, 40, 51, 68, 70, 85, 104, 157, 175, 188, 196, 200, 204, 226, 232, 256, 258, 275, 297, 310, 320, 350, 365, 476, 499, 618, 634, 686, 691, 727, 728, 763, 809, 827, 833, 844, 874, 886, 908, 918, 924, 925, 932, 965, 968, 974, 1023, 1027, 1049, 1092, 1107, 1139, 1201, 1220, 1255, 1294, 1312, 1313, 1320, 1324, 1327, 1328, 1351, 1365, 1457, 1458, 1465, 1466, 1468, 1470, 1475, 1479, 1482, 1484, 1489, 1679, 1683, 3014, 3020, 3023, 3023, 3027, 3029, 3030, 3071, 3108, 3111, 3116, 3118, 3122, 3122, 3128, 3129, 3130, 3134, 3141, 3142, 3232, 3233
Zero-point energy: 189.7 kcal/mol
Entropy at 298.15 K (vibrations below 60 cm^-1 counted as 60): 580.4 J/(mol K)
Rotational constants (GHz): 0.961, 0.328, 0.287

## C=C[C@@H](C[C@@H](C=C)P(C)C)P(C)C, C11H22P2

Frequencies (harmonic, cm-1): 16, 33, 48, 69, 84, 90, 103, 169, 176, 191, 193, 201, 212, 217, 235, 255, 262, 278, 296, 313, 347, 353, 392, 465, 550, 593, 640, 683, 690, 726, 728, 732, 800, 824, 829, 855, 876, 895, 907, 916, 924, 933, 963, 966, 974, 985, 1007, 1024, 1035, 1082, 1106, 1159, 1175, 1224, 1267, 1296, 1312, 1314, 1321, 1326, 1328, 1335, 1348, 1384, 1455, 1459, 1465, 1466, 1468, 1469, 1475, 1481, 1483, 1484, 1500, 1678, 1684, 3019, 3020, 3023, 3024, 3025, 3029, 3030, 3073, 3109, 3111, 3114, 3119, 3120, 3121, 3127, 3127, 3135, 3142, 3146, 3156, 3233, 3238
Zero-point energy: 189.9 kcal/mol
Entropy at 298.15 K (vibrations below 60 cm^-1 counted as 60): 575.5 J/(mol K)
Rotational constants (GHz): 0.858, 0.357, 0.337

## C=C[C@H](C[C@@H](C=C)P(C)C)SC, C10H19PS

Frequencies (harmonic, cm-1): 30, 42, 58, 68, 85, 93, 109, 160, 165, 189, 201, 207, 232, 252, 271, 298, 310, 315, 338, 368, 477, 506, 620, 653, 687, 729, 741, 768, 817, 839, 848, 886, 907, 916, 927, 934, 968, 973, 977, 981, 1018, 1029, 1060, 1099, 1116, 1152, 1209, 1229, 1260, 1297, 1313, 1318, 1325, 1328, 1350, 1355, 1367, 1458, 1460, 1465, 1470, 1472, 1479, 1482, 1491, 1492, 1679, 1684, 3025, 3028, 3030, 3032, 3041, 3048, 3078, 3118, 3119, 3122, 3124, 3130, 3132, 3138, 3141, 3146, 3148, 3231, 3233
Zero-point energy: 166.5 kcal/mol
Entropy at 298.15 K (vibrations below 60 cm^-1 counted as 60): 548.1 J/(mol K)
Rotational constants (GHz): 1.174, 0.359, 0.320